Conformers, computed (gas phase, atoms numbered as in the SMILES, hydrogens last, ±0.1 kcal/mol):

C[C@H]1CC[C@H](Oc2cc(C(N)=O)cc([C@@H](C)O)c2)C1

conformer: shape | relative energy (kcal/mol)
1: C4-C5-O6-C7 73°; C5-O6-C7-C8 2°; C8-C9-C10-N11 164°; C9-C10-N11-H30 -21°; C13-C14-C15-C16 99° | 0.00
2: C4-C5-O6-C7 169°; C5-O6-C7-C8 1°; C8-C9-C10-N11 162°; C9-C10-N11-H30 -21°; C13-C14-C15-C16 98° | 0.30
3: C4-C5-O6-C7 168°; C5-O6-C7-C8 -176°; C8-C9-C10-N11 -163°; C9-C10-N11-H30 172°; C13-C14-C15-C16 -90° | 0.94
4: C4-C5-O6-C7 170°; C5-O6-C7-C8 178°; C8-C9-C10-N11 -19°; C9-C10-N11-H30 -172°; C13-C14-C15-C16 79° | 1.18
5: C4-C5-O6-C7 78°; C5-O6-C7-C8 0°; C8-C9-C10-N11 165°; C9-C10-N11-H30 -173°; C13-C14-C15-C16 -77° | 1.34

C[C@H]1CC[C@@H](Oc2cc(C(N)=O)cc([C@@H](C)O)c2)C1

1: C4-C5-O6-C7 -75°; C5-O6-C7-C8 4°; C8-C9-C10-N11 165°; C9-C10-N11-H30 -17°; C13-C14-C15-C16 -75° | 0.00
2: C4-C5-O6-C7 -75°; C5-O6-C7-C8 -6°; C8-C9-C10-N11 -166°; C9-C10-N11-H30 19°; C13-C14-C15-C16 -80° | 0.30
3: C4-C5-O6-C7 -75°; C5-O6-C7-C8 2°; C8-C9-C10-N11 162°; C9-C10-N11-H30 -171°; C13-C14-C15-C16 95° | 0.36
4: C4-C5-O6-C7 -173°; C5-O6-C7-C8 0°; C8-C9-C10-N11 -169°; C9-C10-N11-H30 173°; C13-C14-C15-C16 -105° | 0.89
5: C4-C5-O6-C7 -167°; C5-O6-C7-C8 0°; C8-C9-C10-N11 165°; C9-C10-N11-H30 -18°; C13-C14-C15-C16 -76° | 0.90

CS(=O)(=O)[C@H]1CN[C@H](NN)C[C@H]1C(F)F

1: C1-S2-C5-C6 72°; N7-C8-N9-N10 58°; C8-N9-N10-H25 -99°; C11-C12-C13-F14 57°; S2 on C5 equatorial; N9 on C8 equatorial; C13 on C12 axial | 0.00
2: C1-S2-C5-C6 73°; N7-C8-N9-N10 -50°; C8-N9-N10-H25 -93°; C11-C12-C13-F14 57°; S2 on C5 equatorial; N9 on C8 equatorial; C13 on C12 axial | 0.59
3: C1-S2-C5-C6 70°; N7-C8-N9-N10 -53°; C8-N9-N10-H25 98°; C11-C12-C13-F14 -59°; S2 on C5 equatorial; N9 on C8 equatorial; C13 on C12 axial | 0.82
4: C1-S2-C5-C6 175°; N7-C8-N9-N10 -49°; C8-N9-N10-H25 -94°; C11-C12-C13-F14 56°; S2 on C5 equatorial; N9 on C8 equatorial; C13 on C12 axial | 1.95
5: C1-S2-C5-C6 72°; N7-C8-N9-N10 166°; C8-N9-N10-H25 155°; C11-C12-C13-F14 -59°; S2 on C5 equatorial; N9 on C8 equatorial; C13 on C12 axial | 4.10

CS(=O)(=O)[C@H]1CN[C@H](NN)C[C@@H]1C(F)F

1: C1-S2-C5-C6 -56°; N7-C8-N9-N10 68°; C8-N9-N10-H25 87°; C11-C12-C13-F14 60° | 0.00
2: C1-S2-C5-C6 56°; N7-C8-N9-N10 176°; C8-N9-N10-H25 -84°; C11-C12-C13-F14 55°; S2 on C5 equatorial; N9 on C8 equatorial; C13 on C12 equatorial | 1.21
3: C1-S2-C5-C6 -70°; N7-C8-N9-N10 177°; C8-N9-N10-H25 -150°; C11-C12-C13-F14 -59°; S2 on C5 equatorial; N9 on C8 equatorial; C13 on C12 equatorial | 1.61
4: C1-S2-C5-C6 154°; N7-C8-N9-N10 -50°; C8-N9-N10-H25 -93°; C11-C12-C13-F14 -80°; S2 on C5 equatorial; N9 on C8 equatorial; C13 on C12 equatorial | 2.28
5: C1-S2-C5-C6 -75°; N7-C8-N9-N10 177°; C8-N9-N10-H25 -151°; C11-C12-C13-F14 147°; S2 on C5 equatorial; N9 on C8 equatorial; C13 on C12 equatorial | 3.14